Geometry, computed (gas phase, Å, at the energy minimum):

36
C10H22ClNSSi
Si -0.9794 -0.9693 -0.5482
H -1.8477 0.9026 -1.9531
H -2.5988 -2.6474 0.2813
H 1.6049 1.9111 -2.5164
C -0.3058 3.0447 -1.1867
H 0.0280 0.9274 1.5393
C 0.2591 -1.1020 0.8668
H -0.9838 3.3241 -2.0082
S 2.9182 -1.2026 1.7143
C -1.2056 0.8313 -1.0575
C 0.7071 1.3005 -2.4330
H 2.8978 -0.0584 3.7655
H -0.4469 -3.1292 -1.6789
C -2.6531 -1.5996 -0.0178
H 2.4322 1.0224 2.4517
C 0.8096 -0.1919 3.1979
H 1.0086 0.2550 -2.4357
N 0.0139 1.6267 -1.1991
H -1.1234 -0.1869 2.2639
H 1.8490 0.0564 -0.0260
H 0.6048 -1.8737 -2.3226
H -1.7906 1.2642 -0.2385
Cl -1.4964 -1.8842 -3.3772
H 0.1547 -2.1082 1.2931
C -0.0787 -0.0773 1.9616
H -3.0435 -1.0293 0.8259
H 1.9633 -1.6738 -0.3694
H 0.6856 -1.1773 3.6524
C -0.4010 -2.0793 -1.9661
H -3.3693 -1.5225 -0.8366
H 0.6099 3.6270 -1.2824
H -0.7838 3.3053 -0.2438
H 0.4973 0.5523 3.9350
C 1.7048 -0.9406 0.3955
H 0.0798 1.4761 -3.3203
C 2.2791 0.0265 2.8732

Structure: CN(C)C[Si@@](C)(CCl)[C@@H]1CCCSC1

29
C12H12FN3O
C -0.4320 1.8708 -3.7753
C 0.9385 -2.7255 1.9547
C 0.3654 0.3740 0.0245
H -1.6744 -1.2095 0.5275
H 1.8875 -2.3597 2.3419
F 1.5321 0.4224 2.7235
C 0.4180 0.1934 -2.4786
N 0.1939 -1.6218 1.3760
H -0.9281 3.0086 1.7154
N -0.8988 2.9015 -0.3272
C -1.1181 -2.0568 0.9265
H 0.9080 -0.7703 -2.4354
C 0.0963 0.8783 -1.2747
C -0.5278 2.1434 -1.3963
O -0.4995 0.9326 3.4078
H -0.6216 2.2171 -4.7817
C -0.7899 2.6299 -2.6947
H 1.1362 -3.5256 1.2267
H -1.0528 -2.8290 0.1460
C 0.2516 0.7998 2.5030
N 0.1731 0.6563 -3.6814
H 0.3674 -3.1463 2.7798
H -1.2690 3.5911 -2.8055
H 0.9206 -1.6146 -0.6142
H 1.9757 -0.8928 0.6019
C 0.9349 -0.9967 0.2918
C -0.6309 2.4150 0.8593
H -1.6715 -2.4611 1.7713
C 0.0151 1.1755 1.0874

Structure: CN(C)Cc1c(C(=O)F)cnc2ccncc12